**Conformers (calculated, isolated molecules, atoms numbered as in the SMILES, hydrogens last, ±0.004 eV)**

NCOc1ccccc1:

conformer	shape	relative energy (eV)
1	H10-N1-C2-O3 60°; N1-C2-O3-C4 180°; C2-O3-C4-C5 180°	0.000
2	H10-N1-C2-O3 58°; N1-C2-O3-C4 72°; C2-O3-C4-C5 -173°	0.004
3	H10-N1-C2-O3 -77°; N1-C2-O3-C4 -76°; C2-O3-C4-C5 8°	0.140
4	H10-N1-C2-O3 -156°; N1-C2-O3-C4 -176°; C2-O3-C4-C5 173°	0.179

NCc1ccncc1:

conformer	shape	relative energy (eV)
1	H9-N1-C2-C3 68°; N1-C2-C3-C4 31°	0.000
2	H9-N1-C2-C3 -57°; N1-C2-C3-C4 89°	0.014

C#CCN(C)N=O:

conformer	shape	relative energy (eV)
1	C2-C3-N4-C5 59°; C3-N4-N6-O7 177°	0.000
2	C2-C3-N4-C5 -67°; C3-N4-N6-O7 3°	0.016
3	C2-C3-N4-C5 -54°; C3-N4-N6-O7 -1°	0.017
4	C2-C3-N4-C5 156°; C3-N4-N6-O7 -169°	0.168

C=C(C)CN(C)N=O:

conformer	shape	relative energy (eV)
1	C1-C2-C4-N5 -123°; C2-C4-N5-C6 64°; C4-N5-N7-O8 177°	0.000
2	C1-C2-C4-N5 119°; C2-C4-N5-C6 -72°; C4-N5-N7-O8 1°	0.019
3	C1-C2-C4-N5 -13°; C2-C4-N5-C6 -72°; C4-N5-N7-O8 -179°	0.032

C=CCN(C)N=O:

conformer	shape	relative energy (eV)
1	C1-C2-C3-N4 119°; C2-C3-N4-C5 -65°; C3-N4-N6-O7 -180°	0.000
2	C1-C2-C3-N4 -13°; C2-C3-N4-C5 -72°; C3-N4-N6-O7 -180°	0.012
3	C1-C2-C3-N4 116°; C2-C3-N4-C5 -83°; C3-N4-N6-O7 2°	0.019
4	C1-C2-C3-N4 -11°; C2-C3-N4-C5 -83°; C3-N4-N6-O7 1°	0.026

CC(=O)CCN(C)N=O:

conformer	shape	relative energy (eV)
1	C1-C2-C4-C5 -169°; C2-C4-C5-N6 69°; C4-C5-N6-C7 -112°; C5-N6-N8-O9 -4°	0.000
2	C1-C2-C4-C5 -162°; C2-C4-C5-N6 74°; C4-C5-N6-C7 -88°; C5-N6-N8-O9 -176°	0.062
3	C1-C2-C4-C5 172°; C2-C4-C5-N6 178°; C4-C5-N6-C7 -71°; C5-N6-N8-O9 -175°	0.094
4	C1-C2-C4-C5 -63°; C2-C4-C5-N6 -51°; C4-C5-N6-C7 -60°; C5-N6-N8-O9 -174°	0.106